# Enthalpies of homolysis of O=P(O)(O)OCO (computed, gas phase, 298.15 K, machine-learned potential, ±0.4 kcal/mol)

bond,radicals formed,enthalpy of homolysis (kcal/mol)
C-H,O=P(O)(O)O[CH]O + hydrogen atom ([H]),96.9
C-O,[O]P(=O)(O)O + [CH2]O,97.7
C-O,[CH2]OP(=O)(O)O + hydroxyl radical ([OH]),102.5
O-H,[O]COP(=O)(O)O + hydrogen atom ([H]),107.4
O-P,O=[P](O)O + [O]CO,112.7
O-H,[O]P(=O)(O)OCO + hydrogen atom ([H]),116.5
O-P,O=[P](O)OCO + hydroxyl radical ([OH]),124.4